Geometry, calculated (gas phase, Å, at the energy minimum)

19
C6H8O4S
H 2.646 -1.686 -1.122
H -1.039 -0.092 2.278
H 0.508 1.252 -1.472
O -1.467 0.776 0.494
C 0.270 -0.877 0.830
O 1.290 -0.574 -0.026
H -0.281 2.652 -2.260
S -1.232 2.181 -0.203
C 1.821 -1.756 -0.437
C -0.475 0.253 1.417
C 1.173 -2.798 0.136
O -2.528 2.669 -0.504
H 0.186 1.064 1.714
H -1.097 1.062 -2.251
H 1.391 -3.841 -0.009
O -0.321 2.944 0.585
H -0.562 -2.738 1.575
C 0.157 -2.223 0.963
C -0.438 1.731 -1.705

Structure: CS(=O)(=O)OCc1ccco1

36
C14H20N2
N 3.686 0.155 -2.604
H -1.464 1.584 3.513
H -0.871 2.698 1.775
C 2.837 -0.157 -0.382
H 4.900 -0.196 -0.982
C 0.353 1.435 0.794
C -1.685 -1.481 0.319
H -2.252 -2.308 2.183
C -2.112 -0.208 2.564
C 2.423 0.299 -3.009
C -1.005 -0.333 -0.434
C -1.634 -1.472 1.848
H -0.530 -1.656 -2.078
H -1.627 0.556 -0.317
H -0.490 1.358 -2.522
H -0.146 0.495 3.118
C -1.088 0.916 2.737
C 0.376 0.025 0.164
H -0.623 -1.708 2.194
C -0.953 -0.658 -1.926
H -2.994 0.202 2.068
H 0.622 -0.686 0.954
C 1.312 0.247 -2.171
H 1.261 1.545 1.403
H 2.280 0.464 -4.072
H -0.114 0.165 -3.756
N -0.861 1.718 1.538
C 3.873 -0.072 -1.302
H 3.054 -0.351 0.661
H 0.415 2.168 -0.014
H -1.244 -2.424 -0.019
C 1.524 0.011 -0.812
H -1.970 -0.675 -2.323
C -0.094 0.350 -2.682
H -2.733 -1.508 0.005
H -2.423 -0.499 3.571

Structure: c1cc2c(cn1)CC[C@H]1CCCCNC[C@H]21

36
C14H20N2
H -3.241 -1.643 1.761
H -1.068 -0.121 -0.867
H -1.814 2.231 -1.257
H 0.571 -2.219 1.283
H -1.685 1.221 1.037
N 0.927 4.141 -1.636
H -1.002 -2.287 -1.277
C 1.511 1.972 -0.730
H 1.844 0.054 1.466
C 2.621 1.050 -0.292
H 1.144 -0.838 -1.345
C 0.173 1.579 -0.742
H -2.715 -3.363 0.162
H -0.513 -3.835 -0.652
H -2.762 -0.888 0.258
H -0.138 0.945 1.822
H 3.331 1.602 0.327
C -0.270 0.235 -0.211
H 2.848 3.588 -1.181
C -2.385 -1.474 1.104
C -0.707 -2.803 -0.358
C -1.879 -2.828 0.622
C 1.815 3.258 -1.185
H 3.173 0.735 -1.182
C -0.765 2.495 -1.220
H -1.070 4.462 -2.028
C 2.110 -0.188 0.434
C 0.590 -2.191 0.195
H -1.581 -3.403 1.503
C 0.891 -0.766 -0.278
H 2.901 -0.938 0.486
H 1.438 -2.802 -0.126
C -0.351 3.744 -1.652
H -1.701 -0.478 2.749
C -0.884 0.480 1.175
N -1.358 -0.727 1.834

Structure: c1cc2c(cn1)CC[C@H]1CCCCNC[C@@H]21

28
C10H16O2
H -1.070 3.590 -0.770
H 2.320 -1.440 0.598
H 3.854 -0.752 0.051
H 2.680 1.288 -1.980
C 0.084 2.006 0.007
O -3.765 -1.383 -0.049
C -1.795 -1.385 1.447
H -1.600 -0.229 -0.307
C 2.883 1.602 -0.954
C 2.777 -0.755 -0.111
C -0.633 2.616 -0.934
H -3.871 -1.722 2.030
H -2.733 -3.197 -0.444
H -0.800 2.152 -1.897
H 2.402 1.008 1.053
H -4.432 -3.379 0.249
H 3.963 1.593 -0.812
C 2.215 0.654 0.034
H 0.475 0.272 -1.167
H 0.236 2.473 0.975
H 2.592 -1.132 -1.119
H 2.531 2.626 -0.841
H -1.322 -1.725 2.358
C 0.703 0.655 -0.164
C -3.190 -1.801 1.189
C -3.535 -2.781 0.152
C -1.131 -0.605 0.595
O 0.161 -0.249 0.810

Structure: C=C[C@H](O/C=C/[C@@H]1CO1)C(C)C

28
C10H16O2
C 2.558 1.666 -1.181
H 3.166 2.786 -2.987
H -1.350 0.601 -1.829
H -3.091 -0.821 1.858
C -0.215 -1.698 2.760
C -0.648 -0.609 0.557
H 3.636 -0.109 -0.474
C -0.431 -0.600 2.038
H -0.449 0.376 2.509
O 0.354 0.194 -0.084
H 1.724 -1.276 0.446
H -0.066 -1.654 3.829
H -2.031 0.996 0.526
C -1.997 -0.029 0.146
H 1.581 2.133 -1.161
C -2.134 0.004 -1.371
H -0.189 -2.675 2.294
H 4.251 1.366 -2.557
C -3.134 -0.829 0.771
H -3.096 -1.869 0.440
C 3.483 2.064 -2.245
C 2.659 0.348 -0.540
O 3.642 2.579 -0.925
C 1.616 -0.308 -0.028
H -2.076 -1.007 -1.781
H -3.100 0.423 -1.653
H -0.570 -1.637 0.180
H -4.094 -0.417 0.462

Structure: C=C[C@H](O/C=C\[C@@H]1CO1)C(C)C

58
C19H34N2O3
H -4.287 0.018 1.038
C -3.961 -1.825 1.906
H -1.388 1.779 2.178
C 3.289 0.897 -1.040
C 0.137 -2.501 1.214
O 0.801 1.797 0.748
H 3.473 -0.579 -3.541
H -3.415 1.293 2.980
H -4.048 -2.512 -0.138
H 1.595 -3.152 2.485
C 1.376 -1.151 2.803
H 2.158 -0.835 2.098
H -1.523 -1.803 2.230
C 0.367 0.477 0.410
C 0.820 0.940 -2.099
H 3.174 1.957 -0.821
N 0.846 -2.474 2.487
C -0.153 0.422 -1.022
C 3.262 0.371 -3.040
H -2.383 -0.794 -0.245
N -4.023 -0.373 1.930
H 2.421 1.128 -4.859
H -1.633 -2.312 -0.653
C 0.255 -0.119 2.826
C -2.071 -1.749 0.175
H -3.079 -3.515 0.919
O 4.281 0.682 -2.069
C -3.316 -2.476 0.672
H -1.099 0.967 -1.109
H -0.416 -0.363 3.653
C 2.192 0.292 -1.931
C 1.456 2.988 -3.497
H 1.287 -0.103 0.435
H 0.420 0.564 -3.051
H 1.841 -1.197 3.787
H 0.046 2.385 0.672
H 0.780 -2.261 0.351
H -4.976 -2.219 1.999
H 1.353 2.909 -1.364
C -1.039 -1.534 1.289
H 2.043 -0.757 -1.670
H -2.608 -0.185 3.424
H 0.677 0.868 3.016
C -0.566 -0.083 1.520
C -2.957 0.391 2.566
H 0.929 2.577 -4.368
H 1.359 4.073 -3.528
H -0.196 2.823 -2.184
C 0.838 2.464 -2.214
C 3.153 1.439 -4.102
H -2.172 1.171 0.738
H -3.441 -2.133 2.813
O 2.841 2.724 -3.615
C -1.767 0.866 1.708
H -0.371 -0.620 -1.254
H 3.533 0.356 -0.125
H 4.128 1.520 -4.585
H -0.244 -3.512 1.057

Structure: O[C@H](C[C@H]1CCOC[C@H]2OC[C@@H]12)[C@@]12CCNCCC[C@H]1CNCC2